# Bond strengths of C#Cc1cc(C(C)(C)C)n[nH]1 (computed, isolated molecules, 298.15 K, ±2 kJ/mol)

| bond | radicals formed | bond dissociation enthalpy (kJ/mol) |
| --- | --- | --- |
| C-C | [C]#C + CC(C)(C)c1c[c][nH]n1 | 611 |
| C-H | [C]#Cc1cc(C(C)(C)C)n[nH]1 + hydrogen atom, [H] | 532 |
| C-H | C#Cc1[c]c(C(C)(C)C)n[nH]1 + hydrogen atom, [H] | 505 |
| C-C | C#Cc1c[c]n[nH]1 + tert-butyl radical, C[C](C)C | 444 |
| C-H | C#Cc1cc(C([CH2])(C)C)n[nH]1 + hydrogen atom, [H] | 430 |
| N-H | C#CC1=CC(C(C)(C)C)=N[N]1 + hydrogen atom, [H] | 426 |
| C-C | C#Cc1cc([C](C)C)n[nH]1 + methyl radical, [CH3] | 324 |